## Reaction enthalpies from bond strengths (calculated, gas phase, 298.15 K, bond dissociation enthalpies in kcal/mol, machine-learned potential, ±0.4 kcal/mol)

NC#[N+][O-] + hydrogen bromide, Br → [O-][N+]#CBr + ammonia, N
Broken: C-N in NC#[N+][O-] 87.0, Br-H in hydrogen bromide, Br 87.2
Formed: C-Br in [O-][N+]#CBr 62.4, N-H in ammonia, N 107.2
ΔH = 174.2 - 169.6 = 4.6 kcal/mol